Computed bonds broken and formed (isolated molecules, 298.15 K, bond dissociation enthalpies in kJ/mol, machine-learned potential, ±2 kJ/mol)

C=CCNC(=O)NOC + [H][H] (hydrogen) → C=CCNC=O + CON: ΔH 11.3 kJ/mol
  broken: C-N in C=CCNC(=O)NOC 318.1, H-H in [H][H] (hydrogen) 435.4
  formed: C-H in C=CCNC=O 393.9, N-H in CON 348.3